**Calculated effects of one substituent (gas phase)**

Length of the Br-C bond:

| substituent | molecule | length of the Br-C bond (Å) |
| --- | --- | --- |
| formyl | O=CCC(=O)Br | 1.956 |
| acetoxy | CC(=O)OCC(=O)Br | 1.956 |
| methylthio | CSCC(=O)Br | 1.957 |
| hydroxymethyl | O=C(Br)CCO | 1.957 |
| acetamido | CC(=O)NCC(=O)Br | 1.958 |
| chloromethyl | O=C(Br)CCCl | 1.959 |
| propargyl | C#CCCC(=O)Br | 1.964 |
| phenyl | O=C(Br)Cc1ccccc1 | 1.967 |

Length of the C-C bond:

| substituent | molecule | length of the C-C bond (Å) |
| --- | --- | --- |
| ethyl | CCc1cccc(CO)c1 | 1.505 |
| methoxycarbonyl | COC(=O)c1cccc(CO)c1 | 1.506 |
| phosphono | O=P(O)(O)c1cccc(CO)c1 | 1.506 |
| azidocarbonyl | [N-]=[N+]=NC(=O)c1cccc(CO)c1 | 1.507 |
| methylthio | CSc1cccc(CO)c1 | 1.507 |
| trifluoromethyl | OCc1cccc(C(F)(F)F)c1 | 1.508 |
| nitro | O=[N+]([O-])c1cccc(CO)c1 | 1.508 |
| cyano | N#Cc1cccc(CO)c1 | 1.508 |

Length of the C=O bond:

| substituent | molecule | length of the C=O bond (Å) |
| --- | --- | --- |
| acetyl | CC#CN(C(C)=O)C(=O)O | 1.191 |
| acetoxy | CC#CN(OC(C)=O)C(=O)O | 1.199 |
| H | CC#CNC(=O)O | 1.200 |
| 4-cyanophenyl | CC#CN(C(=O)O)c1ccc(C#N)cc1 | 1.203 |
| 2-furyl | CC#CN(C(=O)O)c1ccco1 | 1.203 |
| cyanomethyl | CC#CN(CC#N)C(=O)O | 1.206 |